## Calculated isomers (isolated molecules, 298.15 K)

### C13H14F3N3O (±0.9 kcal/mol)

| isomer | ΔH relative to the lowest isomer listed (kcal/mol) |
| --- | --- |
| C#C[C@@H]1C[C@@]2(C#N)NC[C@H](NCC(F)(F)F)[C@H]2[C@@H]1C=O | 59.0 |
| CNc1ccccc1Cc1cnc(OC)n1C(F)(F)F | 15.8 |
| NC(=O)[C@@H]1C[C@H]2CCC[C@H]2c2cc(C(F)(F)F)nnc21 | 0.0 |

### C11H15BN4O3S (±0.3 kcal/mol)

| isomer | ΔH relative to the lowest isomer listed (kcal/mol) |
| --- | --- |
| C[C@@H](C#N)[C@@H]1CC[C@@H](NC(=O)c2csnn2)[C@@H]1B(O)O | 8.7 |
| C[C@@H](C#N)[C@@H]1CC[C@H](NC(=O)c2csnn2)[C@@H]1B(O)O | 8.1 |
| C[C@@H](C#N)[C@@H]1CC[C@@H](NC(=O)c2csnn2)[C@H]1B(O)O | 3.5 |
| C[C@@H](C#N)[C@@H]1CC[C@H](NC(=O)c2csnn2)[C@H]1B(O)O | 0.0 |

### C11H23N (±0.2 kcal/mol)

| isomer | ΔH relative to the lowest isomer listed (kcal/mol) |
| --- | --- |
| CC(C)(C)C/C=N\CC(C)(C)C | 3.3 |
| CC(C)(C)C/C=N/CC(C)(C)C | 0.0 |

### C6H12FN (±0.18 kcal/mol)

| isomer | ΔH relative to the lowest isomer listed (kcal/mol) |
| --- | --- |
| N[C@@H]1CCCC[C@@H]1F | 0.7 |
| N[C@@H]1CCCC[C@H]1F | 0.0 |

### C6H10N2O (±0.4 kcal/mol)

| isomer | ΔH relative to the lowest isomer listed (kcal/mol) |
| --- | --- |
| C#CCCC(=N)OCN | 38.0 |
| N#C[C@@]1(O)CCCNC1 | 0.0 |

### C11H19N (±0.2 kcal/mol)

| isomer | ΔH relative to the lowest isomer listed (kcal/mol) |
| --- | --- |
| C=C[C@@H](N/C=C\C(C)C)C1CC1 | 1.2 |
| C=C[C@@H](N/C=C/C(C)C)C1CC1 | 0.0 |

### C11H7N5S (±0.7 kcal/mol)

| isomer | ΔH relative to the lowest isomer listed (kcal/mol) |
| --- | --- |
| c1cc(Sc2ccnnn2)c2ccnnc2c1 | 41.0 |
| c1ncc2ccc(/N=N/c3cnsc3)cc2n1 | 6.7 |
| C(=N\c1nccnn1)/c1cccc2ncsc12 | 0.0 |

### C5H4BrF3O3 (±0.2 kcal/mol)

| isomer | ΔH relative to the lowest isomer listed (kcal/mol) |
| --- | --- |
| O=C(/C=C\[C@@H](O)Br)OC(F)(F)F | 0.9 |
| O=C(/C=C/[C@@H](O)Br)OC(F)(F)F | 0.0 |